Hydrolysis of the C(=O)-O bond with O by substituent (calculated, gas phase, 298.15 K, from a machine-learned potential, ±1.8 kJ/mol)

{"substituent": "trifluoromethyl", "molecule": "O=C(O)OCC(F)(F)F", "product": "O=C(O)O + OCC(F)(F)F", "reaction_enthalpy_kj_per_mol": 2.7}
{"substituent": "cyano", "molecule": "N#CCOC(=O)O", "product": "N#CCO + O=C(O)O", "reaction_enthalpy_kj_per_mol": 4.8}
{"substituent": "mercapto", "molecule": "O=C(O)OCS", "product": "O=C(O)O + OCS", "reaction_enthalpy_kj_per_mol": 11.7}
{"substituent": "4-nitrophenyl", "molecule": "O=C(O)OCc1ccc([N+](=O)[O-])cc1", "product": "O=C(O)O + O=[N+]([O-])c1ccc(CO)cc1", "reaction_enthalpy_kj_per_mol": 15.0}
{"substituent": "methyl", "molecule": "CCOC(=O)O", "product": "CCO + O=C(O)O", "reaction_enthalpy_kj_per_mol": 20.0}